**Reaction enthalpies from bond strengths, computed (isolated molecules, 298.15 K, bond dissociation enthalpies in kJ/mol, from a machine-learned potential, ±3 kJ/mol)**

O=C(Cl)Cc1ccc(C(F)(F)F)cc1 + S -> O=C(S)Cc1ccc(C(F)(F)F)cc1 + Cl; broken C-Cl in O=C(Cl)Cc1ccc(C(F)(F)F)cc1 351, S-H in S 380; formed C-S in O=C(S)Cc1ccc(C(F)(F)F)cc1 312, Cl-H in Cl 431; ΔH 731 - 743 = -12 kJ/mol